## Bonds broken and formed, calculated (gas phase, 298.15 K, bond dissociation enthalpies in kcal/mol, ±0.5 kcal/mol)

CC(N)C[N+](=O)[O-] + S → CC(N)S + C[N+](=O)[O-]; broken C-C in CC(N)C[N+](=O)[O-] 83.7, S-H in S 90.9; formed C-S in CC(N)S 69.3, C-H in C[N+](=O)[O-] 101.0; ΔH 174.6 - 170.3 = 4.3 kcal/mol